## Calculated bond dissociation enthalpy by substituent (gas phase, 298.15 K, from a machine-learned potential, ±0.5 kcal/mol)

substituent,molecule,product,bond dissociation enthalpy (kcal/mol)
trifluoromethyl,FC(F)(F)CCCBr,[CH2]CC(F)(F)F + [CH2]Br,90.3
acetyl,CC(=O)CCCBr,[CH2]CC(C)=O + [CH2]Br,90.9
hydroxy,OCCCBr,[CH2]CO + [CH2]Br,90.8
diazomethyl,[N-]=[N+]=CCCCBr,[CH2]CC=[N+]=[N-] + [CH2]Br,90.7
azido,[N-]=[N+]=NCCCBr,[CH2]CN=[N+]=[N-] + [CH2]Br,91.3
carbamoyl,NC(=O)CCCBr,[CH2]CC(N)=O + [CH2]Br,91.3
benzyl,BrCCCCc1ccccc1,[CH2]Br + [CH2]CCc1ccccc1,90.1
4-fluorophenyl,Fc1ccc(CCCBr)cc1,[CH2]Cc1ccc(F)cc1 + [CH2]Br,91.3
methoxycarbonyl,COC(=O)CCCBr,[CH2]CC(=O)OC + [CH2]Br,90.8
bromo,BrCCCBr,[CH2]Br + [CH2]CBr,88.1
ethyl,CCCCCBr,[CH2]CCC + [CH2]Br,89.8
4-methoxyphenyl,COc1ccc(CCCBr)cc1,[CH2]Cc1ccc(OC)cc1 + [CH2]Br,91.6
cyano,N#CCCCBr,[CH2]CC#N + [CH2]Br,91.2
hydroxymethyl,OCCCCBr,[CH2]CCO + [CH2]Br,90.4
fluoro,FCCCBr,[CH2]CF + [CH2]Br,90.9
aminomethyl,NCCCCBr,[CH2]CCN + [CH2]Br,90.3
cyclopropyl,BrCCCC1CC1,[CH2]Br + [CH2]CC1CC1,90.4
formyl,O=CCCCBr,[CH2]CC=O + [CH2]Br,90.4
acetoxy,CC(=O)OCCCBr,[CH2]COC(C)=O + [CH2]Br,91.1
vinyl,C=CCCCBr,[CH2]CC=C + [CH2]Br,90.7

substituent,molecule,product,bond dissociation enthalpy (kcal/mol)
phenyl,OC(Cc1ccccc1)CC1CC1,[O]C(Cc1ccccc1)CC1CC1 + [H],106.5
acetyl,CC(=O)CC(O)CC1CC1,CC(=O)CC([O])CC1CC1 + [H],107.7
hydroxymethyl,OCCC(O)CC1CC1,[O]C(CCO)CC1CC1 + [H],106.4
isopropyl,CC(C)CC(O)CC1CC1,CC(C)CC([O])CC1CC1 + [H],106.7
sulfooxy,O=S(=O)(O)OCC(O)CC1CC1,[O]C(COS(=O)(=O)O)CC1CC1 + [H],108.1
acetamido,CC(=O)NCC(O)CC1CC1,CC(=O)NCC([O])CC1CC1 + [H],105.9
carbamoyl,NC(=O)CC(O)CC1CC1,NC(=O)CC([O])CC1CC1 + [H],107.1
methoxycarbonyl,COC(=O)CC(O)CC1CC1,COC(=O)CC([O])CC1CC1 + [H],108.0
aminomethyl,NCCC(O)CC1CC1,NCCC([O])CC1CC1 + [H],107.6
benzyl,OC(CCc1ccccc1)CC1CC1,[O]C(CCc1ccccc1)CC1CC1 + [H],105.4
ethynyl,C#CCC(O)CC1CC1,C#CCC([O])CC1CC1 + [H],106.8
nitro,O=[N+]([O-])CC(O)CC1CC1,[O]C(CC1CC1)C[N+](=O)[O-] + [H],108.0
methyl,CCC(O)CC1CC1,CCC([O])CC1CC1 + [H],106.2
acetoxy,CC(=O)OCC(O)CC1CC1,CC(=O)OCC([O])CC1CC1 + [H],107.3
hydroxy,OCC(O)CC1CC1,[O]C(CO)CC1CC1 + [H],106.5
chloro,OC(CCl)CC1CC1,[O]C(CCl)CC1CC1 + [H],107.3
ethyl,CCCC(O)CC1CC1,CCCC([O])CC1CC1 + [H],107.1
vinyl,C=CCC(O)CC1CC1,C=CCC([O])CC1CC1 + [H],106.7
methoxy,COCC(O)CC1CC1,COCC([O])CC1CC1 + [H],107.2
bromo,OC(CBr)CC1CC1,[O]C(CBr)CC1CC1 + [H],107.3

substituent,molecule,product,bond dissociation enthalpy (kcal/mol)
fluoro,OCc1ccc2cc(F)oc2c1,OCc1[c]cc2cc(F)oc2c1 + [H],113.6
hydroxy,OCc1ccc2cc(O)oc2c1,OCc1[c]cc2cc(O)oc2c1 + [H],113.6
acetamido,CC(=O)Nc1cc2ccc(CO)cc2o1,CC(=O)Nc1cc2c[c]c(CO)cc2o1 + [H],113.2
hydroxymethyl,OCc1ccc2cc(CO)oc2c1,OCc1[c]cc2cc(CO)oc2c1 + [H],113.6
carboxy,O=C(O)c1cc2ccc(CO)cc2o1,O=C(O)c1cc2c[c]c(CO)cc2o1 + [H],114.2
ethynyl,C#Cc1cc2ccc(CO)cc2o1,C#Cc1cc2c[c]c(CO)cc2o1 + [H],113.7
bromo,OCc1ccc2cc(Br)oc2c1,OCc1[c]cc2cc(Br)oc2c1 + [H],113.7
methylthio,CSc1cc2ccc(CO)cc2o1,CSc1cc2c[c]c(CO)cc2o1 + [H],113.2
dimethylamino,CN(C)c1cc2ccc(CO)cc2o1,CN(C)c1cc2c[c]c(CO)cc2o1 + [H],113.6
chloro,OCc1ccc2cc(Cl)oc2c1,OCc1[c]cc2cc(Cl)oc2c1 + [H],113.6
tert-butyl,CC(C)(C)c1cc2ccc(CO)cc2o1,CC(C)(C)c1cc2c[c]c(CO)cc2o1 + [H],113.8
methoxycarbonyl,COC(=O)c1cc2ccc(CO)cc2o1,COC(=O)c1cc2c[c]c(CO)cc2o1 + [H],114.1
ethyl,CCc1cc2ccc(CO)cc2o1,CCc1cc2c[c]c(CO)cc2o1 + [H],113.8
methyl,Cc1cc2ccc(CO)cc2o1,Cc1cc2c[c]c(CO)cc2o1 + [H],113.8
mercapto,OCc1ccc2cc(S)oc2c1,OCc1[c]cc2cc(S)oc2c1 + [H],113.7
phenyl,OCc1ccc2cc(-c3ccccc3)oc2c1,OCc1[c]cc2cc(-c3ccccc3)oc2c1 + [H],113.4
formyl,O=Cc1cc2ccc(CO)cc2o1,O=Cc1cc2c[c]c(CO)cc2o1 + [H],113.5
trifluoromethyl,OCc1ccc2cc(C(F)(F)F)oc2c1,OCc1[c]cc2cc(C(F)(F)F)oc2c1 + [H],113.6
acetyl,CC(=O)c1cc2ccc(CO)cc2o1,CC(=O)c1cc2c[c]c(CO)cc2o1 + [H],113.5
amino,Nc1cc2ccc(CO)cc2o1,Nc1cc2c[c]c(CO)cc2o1 + [H],113.6